Computed reaction enthalpies from bond strengths (isolated molecules, 298.15 K, bond dissociation enthalpies in kcal/mol, ±0.5 kcal/mol)

N#CCN=CCC(N)=O + [H][H] → N + N#CCN=CCC=O
Broken: N-C in N#CCN=CCC(N)=O 100.3, H-H in [H][H] 104.1
Formed: N-H in N 107.2, C-H in N#CCN=CCC=O 89.9
ΔH = 204.4 - 197.1 = 7.3 kcal/mol